# Bond dissociation enthalpy by substituent, computed (isolated molecules, 298.15 K, ±0.5 kcal/mol)

substituent: molecule | product | bond dissociation enthalpy (kcal/mol)
formyl: O=Cc1ccc2cccc(C=O)c2c1 | O=Cc1ccc2cc[c]c(C=O)c2c1 + [H] | 113.4
isopropyl: CC(C)c1cccc2ccc(C=O)cc12 | CC(C)c1[c]ccc2ccc(C=O)cc12 + [H] | 111.7
tert-butyl: CC(C)(C)c1cccc2ccc(C=O)cc12 | CC(C)(C)c1[c]ccc2ccc(C=O)cc12 + [H] | 110.1
mercapto: O=Cc1ccc2cccc(S)c2c1 | O=Cc1ccc2cc[c]c(S)c2c1 + [H] | 112.9
methylthio: CSc1cccc2ccc(C=O)cc12 | CSc1[c]ccc2ccc(C=O)cc12 + [H] | 113.4
amino: Nc1cccc2ccc(C=O)cc12 | Nc1[c]ccc2ccc(C=O)cc12 + [H] | 113.6
cyano: N#Cc1cccc2ccc(C=O)cc12 | N#Cc1[c]ccc2ccc(C=O)cc12 + [H] | 114.7
acetyl: CC(=O)c1cccc2ccc(C=O)cc12 | CC(=O)c1[c]ccc2ccc(C=O)cc12 + [H] | 111.0

dimethylamino: CCc1cnccc1N(C)C | CCc1cnc[c]c1N(C)C + [H] | 112.3
mercapto: CCc1cnccc1S | CCc1cnc[c]c1S + [H] | 112.9
formyl: CCc1cnccc1C=O | CCc1cnc[c]c1C=O + [H] | 113.4
acetyl: CCc1cnccc1C(C)=O | CCc1cnc[c]c1C(C)=O + [H] | 111.6
methoxy: CCc1cnccc1OC | CCc1cnc[c]c1OC + [H] | 112.8
bromo: CCc1cnccc1Br | CCc1cnc[c]c1Br + [H] | 114.1
vinyl: C=Cc1ccncc1CC | C=Cc1[c]cncc1CC + [H] | 112.2
chloro: CCc1cnccc1Cl | CCc1cnc[c]c1Cl + [H] | 114.6

H: CC(=N)OCC(C)C | [CH3] + CC(C)CO[C]=N | 94.9
carboxy: CC(C)COC(=N)CC(=O)O | CC(C)CO[C]=N + [CH2]C(=O)O | 89.1
methylsulfinyl: CC(C)COC(=N)CS(C)=O | CC(C)CO[C]=N + [CH2]S(C)=O | 93.8
ethynyl: C#CCC(=N)OCC(C)C | C#C[CH2] + CC(C)CO[C]=N | 83.1
2-thienyl: CC(C)COC(=N)Cc1cccs1 | CC(C)CO[C]=N + [CH2]c1cccs1 | 79.8
4-(trifluoromethyl)phenyl: CC(C)COC(=N)Cc1ccc(C(F)(F)F)cc1 | CC(C)CO[C]=N + [CH2]c1ccc(C(F)(F)F)cc1 | 82.3